# Reaction thermochemistry, computed (gas phase, 298.15 K, ±3 kJ/mol)

reaction: type, heat of reaction (kJ/mol)
- CC(=O)C=C(O)C(C)=O + [H][H] -> CC(=O)C=C(O)C(C)O: hydrogenation of the C=O bond, -64.9
- CC(=O)C=C(O)C(C)=O + ClCl -> CC(=O)C(O)=CC(=O)CCl + Cl: chlorination of a saturated carbon, -99.8
- CC(=O)C=C(O)C(C)=O + O -> CC(=O)C=C(O)C(C)(O)O: hydration of the carbonyl group, -19.7
- CC(=O)C=C(O)C(C)=O + C=CC=C -> CC(=O)C1CC=CCC1(O)C(C)=O: Diels-Alder reaction with 1,3-butadiene, -126.0
- CC(=O)C=C(O)C(C)=O + BrBr -> CC(=O)C(Br)C(O)(Br)C(C)=O: addition of bromine to the C=C bond, -67.4
- CC(=O)C=C(O)C(C)=O + C -> CC=C(O)C(C)=O + CC=O: exchange of groups with methane, 57.3
- CC(=O)C=C(O)C(C)=O + ClCl -> CC(=O)C=C(O)C(=O)CCl + Cl: chlorination of a saturated carbon, -98.3
- CC(=O)C=C(O)C(C)=O + CO -> COC(C)(O)C(O)=CC(C)=O: addition of methanol to the carbonyl group, -36.9
- CC(=O)C=C(O)C(F)F + NO -> CC(C=C(O)C(F)F)=NO + O: oxime formation, -36.5
- CC(=O)C=C(O)C(F)F + BrBr -> CC(=O)C(Br)C(O)(Br)C(F)F: addition of bromine to the C=C bond, -66.5
- CC(=O)C=C(O)C(F)F + Cl -> CC(=O)CC(O)(Cl)C(F)F: addition of hydrogen chloride to the C=C bond, -33.1
- CC(=O)C=C(O)C(F)F + C -> CC(=O)C=CO + CC(F)F: exchange of groups with methane, -0.2
- CC(=O)C=C(O)C(F)F + [H][H] -> CC(=O)CC(O)C(F)F: hydrogenation of the C=C bond, -83.7
- CC(=O)C=C(O)C(F)F + Br -> CC(=O)C(Br)C(O)C(F)F: addition of hydrogen bromide to the C=C bond, -13.4
- CC(=O)C=C(O)C(F)F + Br -> CC(=O)CC(O)(Br)C(F)F: addition of hydrogen bromide to the C=C bond, -30.9
- CC(=O)C=C(O)C(F)F + C#N -> CC(O)(C#N)C=C(O)C(F)F: addition of hydrogen cyanide to the carbonyl group, 1.4
- CC(=O)C=C(O)C1CC1 + Br -> CC(=O)CC(O)(Br)C1CC1: addition of hydrogen bromide to the C=C bond, -29.2
- CC(=O)C=C(O)C1CC1 + O -> CC(=O)C(O)C(O)C1CC1: addition of water to the C=C bond, 17.6
- CC(=O)C=C(O)C1CC1 + CO -> COC(C)(O)C=C(O)C1CC1: addition of methanol to the carbonyl group, 8.0
- CC(=O)C=C(O)C1CC1 + NO -> CC(C=C(O)C1CC1)=NO + O: oxime formation, -25.9
- CC(=O)C=C(O)C1CC1 + O -> CC(=O)CC(O)(O)C1CC1: addition of water to the C=C bond, -23.7
- CC(=O)C=C(O)C1CC1 + C -> C=C(O)C1CC1 + CC(C)=O: exchange of groups with methane, 73.4
- CC(=O)C=C(O)C1CC1 + [H][H] -> CC(O)C=C(O)C1CC1: hydrogenation of the C=O bond, -10.7
- CC(=O)C=C(O)C1CC1 + Cl -> CC(=O)CC(O)(Cl)C1CC1: addition of hydrogen chloride to the C=C bond, -16.4
- CC(=O)C=C(O)CC#N + ClCl -> CC(=O)C=C(O)C(Cl)C#N + Cl: chlorination of a saturated carbon, -84.0
- CC(=O)C=C(O)CC#N + CO -> COC(C)(O)C=C(O)CC#N: addition of methanol to the carbonyl group, -1.5
- CC(=O)C=C(O)CC#N + O -> CC(O)(O)C=C(O)CC#N: hydration of the carbonyl group, 15.5
- CC(=O)C=C(O)CC#N + Cl -> CC(=O)CC(O)(Cl)CC#N: addition of hydrogen chloride to the C=C bond, -21.3
- CC(=O)C=C(O)CC#N + CN -> CN=C(C)C=C(O)CC#N + O: imine formation with methylamine, -8.7
- CC(=O)C=C(O)CC#N + BrBr -> CC(=O)C(Br)C(O)(Br)CC#N: addition of bromine to the C=C bond, -53.3
- CC(=O)C=C(O)CC#N + C#N -> CC(O)(C#N)C=C(O)CC#N: addition of hydrogen cyanide to the carbonyl group, 5.7
- CC(=O)C=C(O)CC#N + C -> C#N + CCC(O)=CC(C)=O: exchange of groups with methane, 30.5
- CC(=O)C=C(O)CN + Br -> CC(=O)CC(O)(Br)CN: addition of hydrogen bromide to the C=C bond, -36.7
- CC(=O)C=C(O)CN + NO -> CC(C=C(O)CN)=NO + O: oxime formation, -28.7
- CC(=O)C=C(O)CN + C -> CC(=O)C=C(C)O + CN: exchange of groups with methane, 14.3
- CC(=O)C=C(O)CN + ClCl -> CC(=O)C=C(O)C(N)Cl + Cl: chlorination of a saturated carbon, -135.3
- CC(=O)C=C(O)CN + ClCl -> NCC(O)=CC(=O)CCl + Cl: chlorination of a saturated carbon, -104.9
- CC(=O)C=C(O)CN + BrBr -> CC(=O)C(Br)C(O)(Br)CN: addition of bromine to the C=C bond, -76.2
- CC(=O)C=C(O)CN + Br -> CC(=O)C(Br)C(O)CN: addition of hydrogen bromide to the C=C bond, 1.3
- CC(=O)C=C(O)CN + [H][H] -> CC(=O)CC(O)CN: hydrogenation of the C=C bond, -63.0